Computed conformers (isolated molecules, atoms numbered as in the SMILES, hydrogens last, ±0.4 kJ/mol)

**C#C/C=C/CSC**

conformer	shape	energy above the lowest (kJ/mol)
1	C3-C4-C5-S6 -113°; C4-C5-S6-C7 66°	0.0
2	C3-C4-C5-S6 -112°; C4-C5-S6-C7 -170°	7.4
3	C3-C4-C5-S6 -113°; C4-C5-S6-C7 -72°	7.6
4	C3-C4-C5-S6 0°; C4-C5-S6-C7 180°	10.8

**C#C/C=C/Cc1ccc(C(F)(F)F)cc1**

conformer	shape	energy above the lowest (kJ/mol)
1	C3-C4-C5-C6 0°; C4-C5-C6-C7 -89°; C8-C9-C10-F11 -88°	0.0
2	C3-C4-C5-C6 0°; C4-C5-C6-C7 -89°; C8-C9-C10-F11 -30°	0.1
3	C3-C4-C5-C6 120°; C4-C5-C6-C7 127°; C8-C9-C10-F11 145°	0.7
4	C3-C4-C5-C6 -120°; C4-C5-C6-C7 -96°; C8-C9-C10-F11 159°	1.5

**C#C/C=C/Cc1ccc(F)cc1**

conformer	shape	energy above the lowest (kJ/mol)
1	C3-C4-C5-C6 0°; C4-C5-C6-C7 -89°	0.0
2	C3-C4-C5-C6 -118°; C4-C5-C6-C7 -126°	0.8

**C#C/C=C\Cc1ccc(F)cc1**

conformer	shape	energy above the lowest (kJ/mol)
1	C3-C4-C5-C6 -113°; C4-C5-C6-C7 63°	0.0
2	C3-C4-C5-C6 -108°; C4-C5-C6-C7 -111°	0.0
3	C3-C4-C5-C6 -115°; C4-C5-C6-C7 -114°	0.1

**C#C/C=C/Cc1ccc(OC)cc1**

conformer	shape	energy above the lowest (kJ/mol)
1	C3-C4-C5-C6 0°; C4-C5-C6-C7 -89°; C8-C9-O10-C11 -179°	0.0
2	C3-C4-C5-C6 119°; C4-C5-C6-C7 122°; C8-C9-O10-C11 -1°	1.0
3	C3-C4-C5-C6 -119°; C4-C5-C6-C7 -127°; C8-C9-O10-C11 180°	1.2

**C#CC/C=C/C(F)(F)F**

conformer	shape	energy above the lowest (kJ/mol)
1	C2-C3-C4-C5 0°; C4-C5-C6-F7 -121°	0.0
2	C2-C3-C4-C5 -123°; C4-C5-C6-F7 124°	4.8